Enthalpies of homolysis of CC(=O)c1cccnc1S, computed (isolated molecules, 298.15 K, machine-learned potential, ±0.02 eV)

{"bond": "C-H", "radicals_formed": "CC(=O)c1c[c]cnc1S + [H]", "enthalpy_of_homolysis_ev": 4.952}
{"bond": "C-H", "radicals_formed": "CC(=O)c1[c]ccnc1S + [H]", "enthalpy_of_homolysis_ev": 4.773}
{"bond": "C-H", "radicals_formed": "CC(=O)c1cc[c]nc1S + [H]", "enthalpy_of_homolysis_ev": 4.646}
{"bond": "C-H", "radicals_formed": "[CH2]C(=O)c1cccnc1S + [H]", "enthalpy_of_homolysis_ev": 4.178}
{"bond": "C-C", "radicals_formed": "C[C]=O + Sc1[c]cccn1", "enthalpy_of_homolysis_ev": 4.167}
{"bond": "C-C", "radicals_formed": "[CH3] + O=[C]c1cccnc1S", "enthalpy_of_homolysis_ev": 3.632}
{"bond": "S-H", "radicals_formed": "CC(=O)c1cccnc1[S] + [H]", "enthalpy_of_homolysis_ev": 3.624}
{"bond": "C-S", "radicals_formed": "CC(=O)c1[c]nccc1 + [SH]", "enthalpy_of_homolysis_ev": 3.543}